Bond dissociation enthalpies (computed, isolated molecules, 298.15 K, some bonds left out, ±2 kJ/mol)

CC(=O)Nc1ncccc1S(C)(=O)=O:

bond: radicals formed | bond dissociation enthalpy (kJ/mol)
- C-S: CC(=O)Nc1ncccc1[S](=O)=O + methyl radical, [CH3] | 308
- C-S: CC(=O)Nc1[c]cccn1 + C[S](=O)=O | 337
- C-C: methyl radical, [CH3] + CS(=O)(=O)c1cccnc1N[C]=O | 369
- C-N: acetyl radical, C[C]=O + CS(=O)(=O)c1cccnc1[NH] | 378
- C-H: [CH2]C(=O)Nc1ncccc1S(C)(=O)=O + hydrogen atom, [H] | 410
- N-H: CC(=O)[N]c1ncccc1S(C)(=O)=O + hydrogen atom, [H] | 430
- C-H: [CH2]S(=O)(=O)c1cccnc1NC(C)=O + hydrogen atom, [H] | 437
- C-H: CC(=O)Nc1n[c]ccc1S(C)(=O)=O + hydrogen atom, [H] | 451
- C-N: CC([NH])=O + CS(=O)(=O)c1[c]nccc1 | 458
- C-H: CC(=O)Nc1ncc[c]c1S(C)(=O)=O + hydrogen atom, [H] | 479
- C-H: CC(=O)Nc1nc[c]cc1S(C)(=O)=O + hydrogen atom, [H] | 482

O=C1CC(Cl)CO1:

- C-Cl: O=C1C[CH]CO1 + chlorine atom, [Cl] | 343
- C-H: O=C1CC(Cl)[CH]O1 + hydrogen atom, [H] | 399
- C-H: O=C1[CH]C(Cl)CO1 + hydrogen atom, [H] | 402
- C-H: O=C1C[C](Cl)CO1 + hydrogen atom, [H] | 405

NC1CCCC1ON=O:

- N-O: NC1CCCC1[O] + [N]=O | 167
- C-O: NC1[CH]CCC1 + [O]N=O | 251
- C-N: amino radical, [NH2] + O=NOC1[CH]CCC1 | 354
- C-H: N[C]1CCCC1ON=O + hydrogen atom, [H] | 371
- C-H: NC1C[CH]CC1ON=O + hydrogen atom, [H] | 405
- C-H: NC1CC[CH]C1ON=O + hydrogen atom, [H] | 407
- C-H: NC1[CH]CCC1ON=O + hydrogen atom, [H] | 407
- N-H: [NH]C1CCCC1ON=O + hydrogen atom, [H] | 422

FC(F)(F)c1coc(Br)n1:

- C-Br: FC(F)(F)c1co[c]n1 + bromine atom, [Br] | 354
- C-C: F[C](F)F + Brc1n[c]co1 | 480
- C-F: fluorine atom, [F] + F[C](F)c1coc(Br)n1 | 506
- C-H: FC(F)(F)c1[c]oc(Br)n1 + hydrogen atom, [H] | 515

CSC1COC(=O)C1CN:

- C-S: C[S] + NCC1[CH]COC1=O | 305
- C-S: methyl radical, [CH3] + NCC1C(=O)OCC1[S] | 309
- C-C: CSC1[CH]C(=O)OC1 + [CH2]N | 331
- C-N: [CH2]C1C(=O)OCC1SC + amino radical, [NH2] | 369
- C-H: CSC1COC(=O)[C]1CN + hydrogen atom, [H] | 385
- C-H: CSC1COC(=O)C1[CH]N + hydrogen atom, [H] | 386
- C-H: CS[C]1COC(=O)C1CN + hydrogen atom, [H] | 392
- C-H: [CH2]SC1COC(=O)C1CN + hydrogen atom, [H] | 399
- C-H: CSC1[CH]OC(=O)C1CN + hydrogen atom, [H] | 410
- N-H: CSC1COC(=O)C1C[NH] + hydrogen atom, [H] | 423

CC(C)(Cc1ccccc1)C(=O)O:

- C-C: C[C](C)C(=O)O + benzyl radical, [CH2]c1ccccc1 | 282
- C-C: methyl radical, [CH3] + C[C](Cc1ccccc1)C(=O)O | 333
- C-C: C[C](C)Cc1ccccc1 + O=[C]O | 373
- C-H: CC(C)([CH]c1ccccc1)C(=O)O + hydrogen atom, [H] | 376
- C-H: [CH2]C(C)(Cc1ccccc1)C(=O)O + hydrogen atom, [H] | 428
- C-C: [CH2]C(C)(C)C(=O)O + phenyl radical, [c]1ccccc1 | 433
- C-O: CC(C)([C]=O)Cc1ccccc1 + hydroxyl radical, [OH] | 453
- O-H: CC(C)(Cc1ccccc1)C([O])=O + hydrogen atom, [H] | 453
- C-H: CC(C)(Cc1[c]cccc1)C(=O)O + hydrogen atom, [H] | 470
- C-H: CC(C)(Cc1c[c]ccc1)C(=O)O + hydrogen atom, [H] | 471
- C-H: CC(C)(Cc1cc[c]cc1)C(=O)O + hydrogen atom, [H] | 472

C=CC=CC=N:

- N-H: C=CC=CC=[N] + hydrogen atom, [H] | 382
- C-H: C=CC=C[C]=N + hydrogen atom, [H] | 405
- C-H: C=[C]C=CC=N + hydrogen atom, [H] | 413
- C-H: C=C[C]=CC=N + hydrogen atom, [H] | 435
- C-C: [CH]=CC=C + [CH]=N | 439
- C-H: C=CC=[C]C=N + hydrogen atom, [H] | 451
- C-H: [CH]=CC=CC=N + hydrogen atom, [H] | 468
- C-C: vinyl radical, [CH]=C + [CH]=CC=N | 491

CN(C)COC(=O)C(N)S:

- C-S: CN(C)COC(=O)[CH]N + sulfanyl radical, [SH] | 237
- C-N: CN(C)COC(=O)[CH]S + amino radical, [NH2] | 305
- C-H: CN(C)COC(=O)[C](N)S + hydrogen atom, [H] | 334
- C-C: CN(C)CO[C]=O + N[CH]S | 339
- C-N: methyl radical, [CH3] + C[N]COC(=O)C(N)S | 344
- C-N: C[N]C + [CH2]OC(=O)C(N)S | 357
- S-H: CN(C)COC(=O)C(N)[S] + hydrogen atom, [H] | 371
- C-H: [CH2]N(C)COC(=O)C(N)S + hydrogen atom, [H] | 397
- C-H: CN(C)[CH]OC(=O)C(N)S + hydrogen atom, [H] | 407
- C-O: CN(C)C[O] + NC(S)[C]=O | 423
- N-H: CN(C)COC(=O)C([NH])S + hydrogen atom, [H] | 424